Conformers (computed, isolated molecules, atoms numbered as in the SMILES, hydrogens last, ±0.4 kJ/mol):

FC[C@@H]1C=C[C@H](Oc2ccccc2)C=C1:

{"conformer": "1", "shape": "F1-C2-C3-C4 -173°; C5-C6-O7-C8 159°; C6-O7-C8-C9 1°", "delta_e_kj_per_mol": 0.0}
{"conformer": "2", "shape": "F1-C2-C3-C4 -173°; C5-C6-O7-C8 79°; C6-O7-C8-C9 179°", "delta_e_kj_per_mol": 0.1}
{"conformer": "3", "shape": "F1-C2-C3-C4 -62°; C5-C6-O7-C8 -63°; C6-O7-C8-C9 -93°", "delta_e_kj_per_mol": 1.4}
{"conformer": "4", "shape": "F1-C2-C3-C4 63°; C5-C6-O7-C8 -64°; C6-O7-C8-C9 0°", "delta_e_kj_per_mol": 5.2}

FC[C@@H]1C=C[C@@H](Oc2ccccc2)C=C1:

{"conformer": "1", "shape": "F1-C2-C3-C4 -62°; C5-C6-O7-C8 -79°; C6-O7-C8-C9 -179°", "delta_e_kj_per_mol": 0.0}
{"conformer": "2", "shape": "F1-C2-C3-C4 63°; C5-C6-O7-C8 -158°; C6-O7-C8-C9 179°", "delta_e_kj_per_mol": 2.6}
{"conformer": "3", "shape": "F1-C2-C3-C4 -174°; C5-C6-O7-C8 64°; C6-O7-C8-C9 1°", "delta_e_kj_per_mol": 4.7}
{"conformer": "4", "shape": "F1-C2-C3-C4 63°; C5-C6-O7-C8 65°; C6-O7-C8-C9 0°", "delta_e_kj_per_mol": 7.2}
{"conformer": "5", "shape": "F1-C2-C3-C4 64°; C5-C6-O7-C8 73°; C6-O7-C8-C9 -16°", "delta_e_kj_per_mol": 7.9}

FC[C@@H]1C=C[C@@H](S)C=C1:

{"conformer": "1", "shape": "F1-C2-C3-C4 -173°; C5-C6-S7-H16 64°", "delta_e_kj_per_mol": 0.0}
{"conformer": "2", "shape": "F1-C2-C3-C4 63°; C5-C6-S7-H16 64°", "delta_e_kj_per_mol": 3.6}
{"conformer": "3", "shape": "F1-C2-C3-C4 -174°; C5-C6-S7-H16 -72°", "delta_e_kj_per_mol": 6.6}
{"conformer": "4", "shape": "F1-C2-C3-C4 64°; C5-C6-S7-H16 -72°", "delta_e_kj_per_mol": 9.9}